Tautomers (calculated, isolated molecules, 298.15 K, ±1.7 kJ/mol)

tautomer A: tautomer B; ΔH (A to B) (kJ/mol); ΔG (A to B) (kJ/mol)
- O=CCCC(O)=S: O=CCCC(=O)S; -22.5; -22.5
- O=C(S)CC=CO: O=CCCC(=O)S; -35.4; -38.2
- OC=CCC(O)=S: O=CCCC(=O)S; -49.9; -53.8
- OC=CC=C(O)S: O=CCCC(=O)S; -89.5; -91.0
- C=CC=C(O)CC(=O)S: C=CCC(=O)CC(=O)S; -20.9; -21.8
- C=CCC(=O)CC(O)=S: C=CCC(=O)CC(=O)S; -19.4; -20.7
- CC=CC(O)=CC(=O)S: C=CCC(=O)CC(=O)S; 37.6; 34.0
- CC#CC(O)=CC(=O)O: CC#CC(=O)CC(=O)O; 13.0; 9.0
- CC#CC(=O)C=C(O)O: CC#CC(=O)CC(=O)O; -17.4; -21.5